Computed electron affinities of radicals (gas phase, 298.15 K, ±0.4 kcal/mol)

{"radical": "[C]#CCCCN", "anion": "[C-]#CCCCN", "electron_affinity_kcal_per_mol": 69.9}
{"radical": "C#CCCC[NH]", "anion": "C#CCCC[NH-]", "electron_affinity_kcal_per_mol": 21.4}